**Computed proton affinities (isolated molecules, 298.15 K, machine-learned potential, ±0.02 eV)**

OCCC1CSCS1

ion formed: atom; proton affinity (eV)
OCCC1CSC[SH+]1: S; 8.936
OCCC1C[SH+]CS1: S; 8.887
[OH2+]CCC1CSCS1: O; 8.863

C1CC2COCC2N1

C1CC2COCC2[NH2+]1: N; 9.837
C1CC2C[OH+]CC2N1: O; 8.589

CSCN=CCCN

CSC[NH+]=CCCN: N; 10.087
CSCN=CCC[NH3+]: N; 10.026
C[SH+]CN=CCCN: S; 8.878

CC(N)(CO)C1CC1

CC([NH3+])(CO)C1CC1: N; 9.839

OCC(S)Br

OCC([SH2+])Br: S; 8.025
[OH2+]CC(S)Br: O; 7.895

N#CC1CC=CCC1

[NH+]#CC1CC=CCC1: N; 8.417

CC(=O)NNC(=O)O

CC(=[OH+])NNC(=O)O: O; 9.033

CCC(=O)N(C)CC

CCC(=[OH+])N(C)CC: O; 9.609

CCPCc1cccs1

CC[PH2+]Cc1cccs1: P; 9.594